Computed enthalpies of homolysis of O=Cc1cnccc1CO (gas phase, 298.15 K, from a machine-learned potential, ±0.02 eV)

| bond | radicals formed | enthalpy of homolysis (eV) |
| --- | --- | --- |
| C-C | formyl radical ([CH]=O) + OCc1[c]cncc1 | 4.340 |
| C-C | O=Cc1[c]ccnc1 + [CH2]O | 4.399 |
| C-O | [CH2]c1ccncc1C=O + hydroxyl radical ([OH]) | 3.619 |
| C-H | O=[C]c1cnccc1CO + hydrogen atom ([H]) | 3.986 |
| C-H | O=Cc1[c]nccc1CO + hydrogen atom ([H]) | 4.650 |
| C-H | O=Cc1cn[c]cc1CO + hydrogen atom ([H]) | 4.673 |
| C-H | O=Cc1cnc[c]c1CO + hydrogen atom ([H]) | 4.932 |
| C-H | O=Cc1cnccc1[CH]O + hydrogen atom ([H]) | 3.274 |
| O-H | [O]Cc1ccncc1C=O + hydrogen atom ([H]) | 4.603 |